Effects of one substituent, calculated (gas phase, 298.15 K, from a machine-learned potential, ±0.04 eV)

**Bond dissociation enthalpy**

substituent: molecule | product | bond dissociation enthalpy (eV)
hydroxy: O=C(O)CC(=O)c1ccc(C(F)(F)F)cc1 | [CH2]C(=O)O + O=[C]c1ccc(C(F)(F)F)cc1 | 3.402
dihydroxyboryl: O=C(CC(=O)c1ccc(C(F)(F)F)cc1)B(O)O | [CH2]C(=O)B(O)O + O=[C]c1ccc(C(F)(F)F)cc1 | 3.294
methyl: CC(=O)CC(=O)c1ccc(C(F)(F)F)cc1 | [CH2]C(C)=O + O=[C]c1ccc(C(F)(F)F)cc1 | 3.404
difluoromethyl: O=C(CC(=O)C(F)F)c1ccc(C(F)(F)F)cc1 | O=[C]c1ccc(C(F)(F)F)cc1 + [CH2]C(=O)C(F)F | 3.301
vinyl: C=CC(=O)CC(=O)c1ccc(C(F)(F)F)cc1 | [CH2]C(=O)C=C + O=[C]c1ccc(C(F)(F)F)cc1 | 3.432
H: O=CCC(=O)c1ccc(C(F)(F)F)cc1 | [CH2]C=O + O=[C]c1ccc(C(F)(F)F)cc1 | 3.293
2-hydroxyethyl: O=C(CCO)CC(=O)c1ccc(C(F)(F)F)cc1 | [CH2]C(=O)CCO + O=[C]c1ccc(C(F)(F)F)cc1 | 3.382

**Hydrolysis of the C(=O)-N bond with O**

cyano: N#CCNC(=O)c1cccc(-c2ccccc2)c1 | N#CCN + O=C(O)c1cccc(-c2ccccc2)c1 | 0.105
amino: NCNC(=O)c1cccc(-c2ccccc2)c1 | NCN + O=C(O)c1cccc(-c2ccccc2)c1 | 0.254
methyl: CCNC(=O)c1cccc(-c2ccccc2)c1 | CCN + O=C(O)c1cccc(-c2ccccc2)c1 | 0.253
formyl: O=CCNC(=O)c1cccc(-c2ccccc2)c1 | NCC=O + O=C(O)c1cccc(-c2ccccc2)c1 | 0.251
bromo: O=C(NCBr)c1cccc(-c2ccccc2)c1 | NCBr + O=C(O)c1cccc(-c2ccccc2)c1 | 0.045
hydroxy: O=C(NCO)c1cccc(-c2ccccc2)c1 | NCO + O=C(O)c1cccc(-c2ccccc2)c1 | 0.238
vinyl: C=CCNC(=O)c1cccc(-c2ccccc2)c1 | C=CCN + O=C(O)c1cccc(-c2ccccc2)c1 | 0.227
methylthio: CSCNC(=O)c1cccc(-c2ccccc2)c1 | CSCN + O=C(O)c1cccc(-c2ccccc2)c1 | 0.224
hydroxymethyl: O=C(NCCO)c1cccc(-c2ccccc2)c1 | NCCO + O=C(O)c1cccc(-c2ccccc2)c1 | 0.231
methoxy: COCNC(=O)c1cccc(-c2ccccc2)c1 | COCN + O=C(O)c1cccc(-c2ccccc2)c1 | 0.151
chloro: O=C(NCCl)c1cccc(-c2ccccc2)c1 | NCCl + O=C(O)c1cccc(-c2ccccc2)c1 | 0.038
H: CNC(=O)c1cccc(-c2ccccc2)c1 | CN + O=C(O)c1cccc(-c2ccccc2)c1 | 0.246
ethyl: CCCNC(=O)c1cccc(-c2ccccc2)c1 | CCCN + O=C(O)c1cccc(-c2ccccc2)c1 | 0.262
mercapto: O=C(NCS)c1cccc(-c2ccccc2)c1 | NCS + O=C(O)c1cccc(-c2ccccc2)c1 | 0.211
fluoro: O=C(NCF)c1cccc(-c2ccccc2)c1 | NCF + O=C(O)c1cccc(-c2ccccc2)c1 | 0.003
ethynyl: C#CCNC(=O)c1cccc(-c2ccccc2)c1 | C#CCN + O=C(O)c1cccc(-c2ccccc2)c1 | 0.175
aminomethyl: NCCNC(=O)c1cccc(-c2ccccc2)c1 | NCCN + O=C(O)c1cccc(-c2ccccc2)c1 | 0.298

**Oxime formation with NO**

substituent: molecule | product | reaction enthalpy (eV)
acetoxy: CC(=O)Oc1cccc(C(=O)CC(C)C)c1 | CC(=O)Oc1cccc(C(CC(C)C)=NO)c1 + O | -0.443
ethyl: CCc1cccc(C(=O)CC(C)C)c1 | CCc1cccc(C(CC(C)C)=NO)c1 + O | -0.431
methylthio: CSc1cccc(C(=O)CC(C)C)c1 | CSc1cccc(C(CC(C)C)=NO)c1 + O | -0.347
hydroxymethyl: CC(C)CC(=O)c1cccc(CO)c1 | CC(C)CC(=NO)c1cccc(CO)c1 + O | -0.436
carbamoyl: CC(C)CC(=O)c1cccc(C(N)=O)c1 | CC(C)CC(=NO)c1cccc(C(N)=O)c1 + O | -0.430
bromo: CC(C)CC(=O)c1cccc(Br)c1 | CC(C)CC(=NO)c1cccc(Br)c1 + O | -0.452
cyano: CC(C)CC(=O)c1cccc(C#N)c1 | CC(C)CC(=NO)c1cccc(C#N)c1 + O | -0.393
chloro: CC(C)CC(=O)c1cccc(Cl)c1 | CC(C)CC(=NO)c1cccc(Cl)c1 + O | -0.449
methoxy: COc1cccc(C(=O)CC(C)C)c1 | COc1cccc(C(CC(C)C)=NO)c1 + O | -0.334
hydroxy: CC(C)CC(=O)c1cccc(O)c1 | CC(C)CC(=NO)c1cccc(O)c1 + O | -0.428
methylsulfonyl: CC(C)CC(=O)c1cccc(S(C)(=O)=O)c1 | CC(C)CC(=NO)c1cccc(S(C)(=O)=O)c1 + O | -0.467
phenyl: CC(C)CC(=O)c1cccc(-c2ccccc2)c1 | CC(C)CC(=NO)c1cccc(-c2ccccc2)c1 + O | -0.442
dimethylamino: CC(C)CC(=O)c1cccc(N(C)C)c1 | CC(C)CC(=NO)c1cccc(N(C)C)c1 + O | -0.405
cyclopropyl: CC(C)CC(=O)c1cccc(C2CC2)c1 | CC(C)CC(=NO)c1cccc(C2CC2)c1 + O | -0.429
tert-butyl: CC(C)CC(=O)c1cccc(C(C)(C)C)c1 | CC(C)CC(=NO)c1cccc(C(C)(C)C)c1 + O | -0.433
isopropyl: CC(C)CC(=O)c1cccc(C(C)C)c1 | CC(C)CC(=NO)c1cccc(C(C)C)c1 + O | -0.424
methoxycarbonyl: COC(=O)c1cccc(C(=O)CC(C)C)c1 | COC(=O)c1cccc(C(CC(C)C)=NO)c1 + O | -0.410
acetamido: CC(=O)Nc1cccc(C(=O)CC(C)C)c1 | CC(=O)Nc1cccc(C(CC(C)C)=NO)c1 + O | -0.434
fluoro: CC(C)CC(=O)c1cccc(F)c1 | CC(C)CC(=NO)c1cccc(F)c1 + O | -0.448
carboxy: CC(C)CC(=O)c1cccc(C(=O)O)c1 | CC(C)CC(=NO)c1cccc(C(=O)O)c1 + O | -0.427
vinyl: C=Cc1cccc(C(=O)CC(C)C)c1 | C=Cc1cccc(C(CC(C)C)=NO)c1 + O | -0.434
H: CC(C)CC(=O)c1ccccc1 | CC(C)CC(=NO)c1ccccc1 + O | -0.433
methyl: Cc1cccc(C(=O)CC(C)C)c1 | Cc1cccc(C(CC(C)C)=NO)c1 + O | -0.427
amino: CC(C)CC(=O)c1cccc(N)c1 | CC(C)CC(=NO)c1cccc(N)c1 + O | -0.422
trifluoromethyl: CC(C)CC(=O)c1cccc(C(F)(F)F)c1 | CC(C)CC(=NO)c1cccc(C(F)(F)F)c1 + O | -0.458
aminomethyl: CC(C)CC(=O)c1cccc(CN)c1 | CC(C)CC(=NO)c1cccc(CN)c1 + O | -0.432
ethynyl: C#Cc1cccc(C(=O)CC(C)C)c1 | C#Cc1cccc(C(CC(C)C)=NO)c1 + O | -0.378
mercapto: CC(C)CC(=O)c1cccc(S)c1 | CC(C)CC(=NO)c1cccc(S)c1 + O | -0.434
nitro: CC(C)CC(=O)c1cccc([N+](=O)[O-])c1 | CC(C)CC(=NO)c1cccc([N+](=O)[O-])c1 + O | -0.468